Electron affinities of radicals (calculated, isolated molecules, 298.15 K, ±1.8 kJ/mol)

| radical | anion | electron affinity (kJ/mol) |
| --- | --- | --- |
| [NH]C1CCCCO1 | [NH-]C1CCCCO1 | 117 |